Calculated conformers (gas phase, atoms numbered as in the SMILES, hydrogens last, ±0.004 eV):

FC(F)(F)O[C@H]1C[C@@H](Br)[C@@H](C(F)(F)F)c2c1n[nH]c2OCN1CC1:

| conformer | shape | relative energy (eV) |
| --- | --- | --- |
| 1 | F1-C2-O5-C6 -59°; C2-O5-C6-C7 113°; C8-C10-C11-F12 48°; N18-C19-O20-C21 -45°; C19-O20-C21-N22 71°; hydrogen bond N18-H···N22 2.21 Å | 0.000 |
| 2 | F1-C2-O5-C6 -58°; C2-O5-C6-C7 108°; C8-C10-C11-F12 167°; N18-C19-O20-C21 33°; C19-O20-C21-N22 -69°; hydrogen bond N18-H···N22 2.16 Å | 0.021 |
| 3 | F1-C2-O5-C6 -58°; C2-O5-C6-C7 101°; C8-C10-C11-F12 -39°; N18-C19-O20-C21 35°; C19-O20-C21-N22 -71°; hydrogen bond N18-H···N22 2.17 Å | 0.056 |
| 4 | F1-C2-O5-C6 63°; C2-O5-C6-C7 103°; C8-C10-C11-F12 -74°; N18-C19-O20-C21 159°; C19-O20-C21-N22 -54° | 0.095 |
| 5 | F1-C2-O5-C6 88°; C2-O5-C6-C7 168°; C8-C10-C11-F12 -37°; N18-C19-O20-C21 -47°; C19-O20-C21-N22 73°; hydrogen bond N18-H···N22 2.21 Å | 0.098 |

FC(F)(F)O[C@H]1C[C@H](Br)N(C(F)(F)F)C1:

| conformer | shape | relative energy (eV) |
| --- | --- | --- |
| 1 | F1-C2-O5-C6 176°; C2-O5-C6-C7 156°; C8-N10-C11-F12 39° | 0.000 |
| 2 | F1-C2-O5-C6 62°; C2-O5-C6-C7 85°; C8-N10-C11-F12 159° | 0.013 |
| 3 | F1-C2-O5-C6 57°; C2-O5-C6-C7 159°; C8-N10-C11-F12 -170° | 0.093 |
| 4 | F1-C2-O5-C6 63°; C2-O5-C6-C7 91°; C8-N10-C11-F12 -173° | 0.096 |
| 5 | F1-C2-O5-C6 -43°; C2-O5-C6-C7 -41°; C8-N10-C11-F12 -81° | 0.150 |

FC(F)(F)O[C@H]1C[C@@H](Br)N(C(F)(F)F)C1:

| conformer | shape | relative energy (eV) |
| --- | --- | --- |
| 1 | F1-C2-O5-C6 -176°; C2-O5-C6-C7 93°; C8-N10-C11-F12 -39° | 0.000 |
| 2 | F1-C2-O5-C6 177°; C2-O5-C6-C7 159°; C8-N10-C11-F12 82° | 0.000 |
| 3 | F1-C2-O5-C6 -177°; C2-O5-C6-C7 97°; C8-N10-C11-F12 172° | 0.085 |
| 4 | F1-C2-O5-C6 -63°; C2-O5-C6-C7 151°; C8-N10-C11-F12 172° | 0.090 |
| 5 | F1-C2-O5-C6 177°; C2-O5-C6-C7 160°; C8-N10-C11-F12 171° | 0.104 |

FC(F)(F)O[C@H]1C[C@H](C(F)(F)F)Cc2ncccc21:

| conformer | shape | relative energy (eV) |
| --- | --- | --- |
| 1 | F1-C2-O5-C6 -177°; C2-O5-C6-C7 108°; C7-C8-C9-F10 -59° | 0.000 |
| 2 | F1-C2-O5-C6 -45°; C2-O5-C6-C7 161°; C7-C8-C9-F10 -58° | 0.054 |
| 3 | F1-C2-O5-C6 63°; C2-O5-C6-C7 106°; C7-C8-C9-F10 50° | 0.074 |
| 4 | F1-C2-O5-C6 -57°; C2-O5-C6-C7 106°; C7-C8-C9-F10 -59° | 0.127 |